Bond dissociation enthalpy by substituent (computed, gas phase, 298.15 K, machine-learned potential, ±0.5 kcal/mol):

substituent: molecule | product | bond dissociation enthalpy (kcal/mol)
- nitro: O=[N+]([O-])CCCCCl | O=[N+]([O-])[CH]CCCCl + [H] | 97.0
- formyl: O=CCCCCCl | O=C[CH]CCCCl + [H] | 90.9
- fluoro: FCCCCCl | F[CH]CCCCl + [H] | 99.5
- acetamido: CC(=O)NCCCCCl | CC(=O)N[CH]CCCCl + [H] | 92.6
- aminomethyl: NCCCCCCl | NC[CH]CCCCl + [H] | 99.1
- acetyl: CC(=O)CCCCCl | CC(=O)[CH]CCCCl + [H] | 91.8
- mercapto: SCCCCCl | S[CH]CCCCl + [H] | 93.9
- vinyl: C=CCCCCCl | C=C[CH]CCCCl + [H] | 85.3
- hydroxymethyl: OCCCCCCl | OC[CH]CCCCl + [H] | 99.8
- H: CCCCCl | [CH2]CCCCl + [H] | 101.3
- isopropyl: CC(C)CCCCCl | CC(C)[CH]CCCCl + [H] | 98.7
- methoxycarbonyl: COC(=O)CCCCCl | COC(=O)[CH]CCCCl + [H] | 94.3
- methylthio: CSCCCCCl | CS[CH]CCCCl + [H] | 92.5
- ethyl: CCCCCCCl | CC[CH]CCCCl + [H] | 99.0
- amino: NCCCCCl | N[CH]CCCCl + [H] | 91.8
- trifluoromethyl: FC(F)(F)CCCCCl | FC(F)(F)[CH]CCCCl + [H] | 101.7
- carbamoyl: NC(=O)CCCCCl | NC(=O)[CH]CCCCl + [H] | 94.7
- bromo: ClCCCCBr | ClCCC[CH]Br + [H] | 98.7
- ethynyl: C#CCCCCCl | C#C[CH]CCCCl + [H] | 88.9
- methyl: CCCCCCl | C[CH]CCCCl + [H] | 98.7
- methylsulfonyl: CS(=O)(=O)CCCCCl | CS(=O)(=O)[CH]CCCCl + [H] | 100.0
- carboxy: O=C(O)CCCCCl | O=C(O)[CH]CCCCl + [H] | 94.4
- methoxy: COCCCCCl | CO[CH]CCCCl + [H] | 94.9
- hydroxy: OCCCCCl | O[CH]CCCCl + [H] | 94.2
- chloro: ClCCCCCl | Cl[CH]CCCCl + [H] | 97.4
- phenyl: ClCCCCc1ccccc1 | ClCCC[CH]c1ccccc1 + [H] | 87.4
- tert-butyl: CC(C)(C)CCCCCl | CC(C)(C)[CH]CCCCl + [H] | 99.1
- cyclopropyl: ClCCCCC1CC1 | ClCCC[CH]C1CC1 + [H] | 97.2
- acetoxy: CC(=O)OCCCCCl | CC(=O)O[CH]CCCCl + [H] | 98.0
- cyano: N#CCCCCCl | N#C[CH]CCCCl + [H] | 92.8
- benzyl: ClCCCCCc1ccccc1 | ClCCC[CH]Cc1ccccc1 + [H] | 98.7
- dimethylamino: CN(C)CCCCCl | CN(C)[CH]CCCCl + [H] | 92.3

- aminomethyl: NCCCc1ccc([N+](=O)[O-])cc1 | NCC[CH]c1ccc([N+](=O)[O-])cc1 + [H] | 87.3
- H: CCc1ccc([N+](=O)[O-])cc1 | C[CH]c1ccc([N+](=O)[O-])cc1 + [H] | 86.7
- dimethylphosphino: CP(C)CCc1ccc([N+](=O)[O-])cc1 | CP(C)C[CH]c1ccc([N+](=O)[O-])cc1 + [H] | 85.6
- 4-methylphenyl: Cc1ccc(CCc2ccc([N+](=O)[O-])cc2)cc1 | Cc1ccc(C[CH]c2ccc([N+](=O)[O-])cc2)cc1 + [H] | 88.6
- methyl: CCCc1ccc([N+](=O)[O-])cc1 | CC[CH]c1ccc([N+](=O)[O-])cc1 + [H] | 87.2
- chloromethyl: O=[N+]([O-])c1ccc(CCCCl)cc1 | O=[N+]([O-])c1ccc([CH]CCCl)cc1 + [H] | 88.6
- formyl: O=CCCc1ccc([N+](=O)[O-])cc1 | O=CC[CH]c1ccc([N+](=O)[O-])cc1 + [H] | 87.7
- amino: NCCc1ccc([N+](=O)[O-])cc1 | NC[CH]c1ccc([N+](=O)[O-])cc1 + [H] | 88.5
- methylsulfinyl: CS(=O)CCc1ccc([N+](=O)[O-])cc1 | CS(=O)C[CH]c1ccc([N+](=O)[O-])cc1 + [H] | 87.2
- hydroxy: O=[N+]([O-])c1ccc(CCO)cc1 | O=[N+]([O-])c1ccc([CH]CO)cc1 + [H] | 89.1